Calculated reaction enthalpies from bond strengths (isolated molecules, 298.15 K, bond dissociation enthalpies in kJ/mol, machine-learned potential, ±2 kJ/mol):

FC(F)C(Br)CS + hydrogen bromide, Br -> FC(F)C(Br)CBr + hydrogen sulfide, S; broken C-S in FC(F)C(Br)CS 306.3, Br-H in hydrogen bromide, Br 364.7; formed C-Br in FC(F)C(Br)CBr 283.9, S-H in hydrogen sulfide, S 380.5; ΔH 671.0 - 664.4 = 6.6 kJ/mol

3-fluoropyridine, Fc1cccnc1 + bromine, BrBr -> hydrogen bromide, Br + Fc1cnccc1Br; broken H-C in 3-fluoropyridine, Fc1cccnc1 479.6, Br-Br in bromine, BrBr 192.5; formed H-Br in hydrogen bromide, Br 364.7, C-Br in Fc1cnccc1Br 340.8; ΔH 672.1 - 705.5 = -33.4 kJ/mol

CC(C)c1cccc(C(=O)NCCl)c1 + bromine, BrBr -> bromomethane, CBr + CC(Br)c1cccc(C(=O)NCCl)c1; broken C-C in CC(C)c1cccc(C(=O)NCCl)c1 320.8, Br-Br in bromine, BrBr 192.5; formed C-Br in bromomethane, CBr 293.5, C-Br in CC(Br)c1cccc(C(=O)NCCl)c1 245.3; ΔH 513.3 - 538.8 = -25.5 kJ/mol